Reaction enthalpies from bond strengths, computed (gas phase, 298.15 K, bond dissociation enthalpies in kcal/mol, ±0.5 kcal/mol)

CC(=O)CC(C(=O)O)C(=O)O + OO → CC(=O)CC(O)C(=O)O + O=C(O)O: ΔH -67.0 kcal/mol
  broken: C-C in CC(=O)CC(C(=O)O)C(=O)O 85.3, O-O in OO 50.1
  formed: C-O in CC(=O)CC(O)C(=O)O 91.2, C-O in O=C(O)O 111.2

CCC(C)=S + CCl → CCC(=S)CC + Cl: ΔH -7.1 kcal/mol
  broken: C-H in CCC(C)=S 83.4, C-Cl in CCl 83.6
  formed: C-C in CCC(=S)CC 71.1, H-Cl in Cl 103.0